Computed positions (Å) and forces (kJ/mol/Å, ±0.9), distorted molecules. Atoms in the order of the SMILES, hydrogens last

C=C[C@H](COC)O/C=C\c1ccc(C#N)cc1

Energy above the relaxed shape: 643.4 kJ/mol

atom x y z Fx Fy Fz
C1 1.536 2.135 -2.086 -41.6 39.9 -189.7
C2 0.696 1.446 -2.919 173.6 8.2 329.7
C3 0.048 0.140 -2.407 -466.8 679.2 -737.1
C4 -1.528 0.458 -2.533 268.4 -354.1 -471.9
O5 -2.133 -0.874 -2.450 353.8 146.7 57.4
C6 -3.398 -0.663 -2.553 -885.5 -90.8 -18.8
O7 0.251 0.056 -1.200 243.3 -458.0 1064.9
C8 0.144 -1.315 -0.727 -5.5 -95.6 -488.0
C9 0.500 -1.855 0.407 76.5 19.2 299.1
C10 0.904 -1.149 1.688 -284.7 923.1 -1064.0
C11 0.966 -1.800 2.689 410.3 -160.9 1398.2
C12 1.499 -1.118 4.022 -254.4 186.3 -312.8
C13 1.444 0.299 4.083 153.5 -425.9 473.4
C14 1.718 0.904 5.395 -76.1 -195.5 -466.5
N15 2.026 1.413 6.349 93.8 182.2 369.9
C16 1.234 1.038 3.005 -171.3 -277.9 -403.5
C17 0.882 0.456 1.831 41.0 -420.5 -144.5
H18 1.725 1.945 -1.061 -2.1 -83.2 63.4
H19 2.120 2.999 -2.426 -61.4 -19.4 -19.6
H20 0.470 1.858 -3.850 -20.4 12.5 -150.9
H21 0.372 -0.573 -3.055 55.1 -259.3 -153.5
H22 -1.749 0.796 -3.597 5.0 1.5 124.3
H23 -1.810 1.155 -1.827 -78.6 107.4 170.3
H24 -3.903 -0.269 -3.488 148.3 -3.9 4.8
H25 -3.935 -0.047 -1.804 103.7 46.4 32.1
H26 -4.100 -1.562 -2.407 164.0 22.7 -21.2
H27 -0.069 -2.106 -1.646 26.7 235.5 233.9
H28 0.461 -2.964 0.574 -14.4 116.5 -69.8
H29 1.081 -2.769 2.890 -30.8 -390.9 -37.5
H30 1.703 -1.660 4.902 10.9 -72.1 64.1
H31 1.364 1.988 2.904 46.0 563.0 40.1
H32 0.653 0.981 0.912 19.9 18.0 23.4

C#CCCSSCc1ccc(OC)cc1

Energy above the relaxed shape: 722.1 kJ/mol

atom x y z Fx Fy Fz
C1 0.351 0.323 -3.586 480.7 -1283.6 1177.9
C2 0.884 -0.567 -2.704 -462.1 811.7 -728.2
C3 1.229 -1.537 -1.774 -121.0 -582.3 -91.6
C4 2.016 -1.084 -0.614 -286.1 -48.3 157.4
S5 2.479 -2.270 0.649 -56.1 -121.1 13.5
S6 0.718 -3.404 1.069 71.1 240.8 84.0
C7 -0.054 -2.127 2.466 -1838.3 17.1 -1972.4
C8 -0.385 -0.752 1.846 309.0 -256.2 430.1
C9 0.306 0.346 2.354 3.2 -88.7 -55.7
C10 0.218 1.535 1.750 -279.1 -64.2 -260.8
C11 -0.736 1.662 0.664 85.7 238.6 81.8
O12 -0.835 2.989 0.201 40.9 -213.8 -37.8
C13 -1.596 3.128 -1.048 87.3 179.9 495.3
C14 -1.497 0.590 0.246 99.1 133.8 65.4
C15 -1.244 -0.585 0.897 -505.2 -422.3 -478.9
H16 0.246 1.029 -4.158 -108.2 680.3 -570.7
H17 0.307 -2.268 -1.529 139.4 205.8 19.0
H18 1.709 -2.357 -2.424 36.7 99.4 100.7
H19 2.841 -0.592 -0.917 314.3 116.9 -95.7
H20 1.433 -0.308 -0.146 -36.4 30.4 40.4
H21 0.503 -2.187 3.033 1599.7 -149.7 1716.1
H22 -1.043 -2.731 2.533 171.2 102.9 71.8
H23 0.988 0.164 3.113 120.4 -9.2 133.3
H24 0.840 2.316 1.940 134.5 216.8 73.8
H25 -1.473 4.156 -1.172 4.6 123.6 -137.9
H26 -2.534 2.891 -0.741 -319.6 -10.3 49.4
H27 -1.371 2.419 -1.691 191.5 -255.4 -357.4
H28 -2.212 0.631 -0.514 -81.9 19.7 -95.7
H29 -1.900 -1.609 0.391 205.0 287.4 172.6

C#CCCC(=O)SCc1ccc(OC)cc1

Energy above the relaxed shape: 520.1 kJ/mol

atom x y z Fx Fy Fz
C1 1.255 -0.826 1.959 594.9 167.3 -297.6
C2 2.334 -0.487 1.395 -433.6 -127.4 133.3
C3 3.580 -0.159 0.685 -20.7 152.9 343.3
C4 3.555 1.371 0.186 -741.9 -348.8 650.1
C5 2.302 1.355 -0.608 73.9 124.7 -292.8
O6 2.160 0.784 -1.672 17.9 -148.8 16.4
S7 1.283 2.665 -0.280 -116.7 154.4 140.3
C8 -0.209 2.264 -1.315 379.1 846.7 -187.2
C9 -0.856 1.284 -0.734 -319.9 -788.9 -59.7
C10 -0.702 -0.070 -1.433 -410.5 463.3 693.9
C11 -1.481 -1.037 -0.855 -59.4 -443.9 -87.5
C12 -2.340 -0.931 0.223 -1.5 214.7 260.5
O13 -3.181 -1.997 0.953 200.5 489.0 -253.5
C14 -3.090 -3.160 0.257 -24.0 -382.5 27.7
C15 -2.302 0.418 0.825 -734.7 -733.0 348.6
C16 -1.777 1.457 0.299 298.4 478.3 -34.4
H17 0.307 -0.807 2.312 -216.6 -26.8 97.5
H18 3.719 -0.785 -0.127 35.4 -115.4 -152.1
H19 4.261 -0.420 1.538 51.9 67.4 -126.0
H20 3.296 2.056 1.038 113.5 -56.4 -57.6
H21 4.320 1.513 -0.322 660.5 181.3 -440.6
H22 -0.702 3.322 -1.286 49.8 -175.3 -10.6
H23 0.214 2.140 -2.279 4.0 -40.3 -90.0
H24 -0.116 -0.170 -2.209 279.1 -57.4 -357.5
H25 -1.418 -2.058 -1.298 -0.5 73.9 10.1
H26 -2.022 -3.506 0.337 -101.7 -40.2 -0.4
H27 -3.352 -3.277 -0.832 -5.4 107.6 79.2
H28 -3.856 -3.833 0.814 161.6 58.3 -91.9
H29 -3.219 0.456 1.599 241.3 38.1 -117.5
H30 -1.892 2.445 0.882 25.1 -132.5 -143.6

N#Cc1ccc([C@](N)(C#N)CCCO)cc1

Energy above the relaxed shape: 65.7 kJ/mol

atom x y z Fx Fy Fz
N1 0.231 -3.045 4.958 0.0 4.9 -3.8
C2 0.356 -2.345 4.043 3.6 -7.8 -0.9
C3 0.513 -1.483 2.908 5.8 20.8 -34.6
C4 1.167 -1.948 1.765 87.7 29.7 -231.7
C5 1.377 -1.157 0.564 -512.6 339.0 897.4
C6 0.811 0.187 0.698 110.9 -159.3 -119.6
C7 0.947 1.037 -0.558 -9.7 19.0 6.1
N8 2.317 0.930 -1.056 -1.9 -1.7 -1.9
C9 0.591 2.446 -0.264 0.4 5.9 -5.1
N10 0.331 3.557 -0.072 -0.5 -0.4 1.5
C11 0.005 0.523 -1.661 1.0 1.4 -3.3
C12 -1.469 0.547 -1.289 -2.3 4.0 -0.9
C13 -2.339 0.056 -2.426 1.4 -1.2 2.1
O14 -1.958 -1.284 -2.713 -1.4 -0.8 -2.0
C15 0.164 0.646 1.842 17.3 -40.6 -6.1
C16 0.013 -0.183 2.947 0.0 3.0 -0.9
H17 1.555 -2.957 1.744 -5.4 -8.6 20.3
H18 1.829 -1.464 -0.214 301.2 -206.1 -514.7
H19 2.970 1.309 -0.383 0.5 0.9 1.4
H20 2.415 1.462 -1.911 0.7 1.1 -0.2
H21 0.171 1.133 -2.554 -0.8 -1.2 1.0
H22 0.316 -0.494 -1.896 -0.2 0.6 -0.2
H23 -1.645 -0.084 -0.417 0.1 -1.0 1.0
H24 -1.779 1.563 -1.030 0.8 -2.0 -0.5
H25 -2.199 0.692 -3.306 0.2 0.2 -0.6
H26 -3.390 0.104 -2.133 -0.2 0.4 -0.1
H27 -2.526 -1.622 -3.406 1.1 0.7 1.2
H28 -0.223 1.655 1.879 3.2 -1.3 -6.4
H29 -0.487 0.174 3.834 -0.8 0.3 1.4